Calculated electron affinities of radicals (gas phase, 298.15 K, ±2 kJ/mol)

radical           anion              electron affinity (kJ/mol)
C[N]C(=O)NCC(C)C  C[N-]C(=O)NCC(C)C  223.6
CNC(=O)[N]CC(C)C  CNC(=O)[N-]CC(C)C  227.7
[C]#Cc1cnsc1      [C-]#Cc1cnsc1      327.8